Enthalpies of isomers of C4H8S (computed, gas phase, 298.15 K, ±0.6 kJ/mol):

isomer,ΔH relative to the lowest isomer listed (kJ/mol)
C[C@H]1C[C@H]1S,2.5
C[C@H]1C[C@@H]1S,0.0